## Computed molecules in contact (gas phase, best geometry found, against the relaxed molecules far apart, ±0.1 kcal/mol)

| pair | interaction energy (kcal/mol) | closest contact |
| --- | --- | --- |
| CN(C)[C@@H]1CO1 with C | -1.6 | H···H 2.54 Å |
| C[N+](C)(C)C with CCCC | -4.2 | H···H 2.36 Å |
| ClC1=NCCO1 with Clc1ccccc1 | -5.7 | H···C 2.89 Å |
| [OH3+] with c1ccc2[nH]ccc2c1 | -34.5 | H···C 1.86 Å |